**Reaction enthalpies from bond strengths, computed (isolated molecules, 298.15 K, bond dissociation enthalpies in kcal/mol, from a machine-learned potential, ±0.6 kcal/mol)**

COC(=O)C1CC([N+](=O)[O-])CO1 + chlorine (ClCl) -> O=[N+]([O-])C1COC(Cl)C1 + COC(=O)Cl
Broken: C-C in COC(=O)C1CC([N+](=O)[O-])CO1 87.4, Cl-Cl in chlorine (ClCl) 57.8
Formed: C-Cl in O=[N+]([O-])C1COC(Cl)C1 82.9, C-Cl in COC(=O)Cl 86.0
ΔH = 145.2 - 168.9 = -23.7 kcal/mol

CN(C)c1cnc(Cl)nc1 + hydrogen ([H][H]) -> CN(C)c1cncnc1 + hydrogen chloride (Cl)
Broken: C-Cl in CN(C)c1cnc(Cl)nc1 94.4, H-H in hydrogen ([H][H]) 104.1
Formed: C-H in CN(C)c1cncnc1 109.9, Cl-H in hydrogen chloride (Cl) 103.0
ΔH = 198.5 - 212.9 = -14.4 kcal/mol

CN(C)C(O)C(=O)OCC(N)=O + chlorine (ClCl) -> hydrogen chloride (Cl) + CN(C)C(O)C(=O)OC(Cl)C(N)=O
Broken: H-C in CN(C)C(O)C(=O)OCC(N)=O 95.3, Cl-Cl in chlorine (ClCl) 57.8
Formed: H-Cl in hydrogen chloride (Cl) 103.0, C-Cl in CN(C)C(O)C(=O)OC(Cl)C(N)=O 73.3
ΔH = 153.1 - 176.3 = -23.2 kcal/mol